## Conformers of N[C@H]1C[C@@H](Br)[C@]1(Cl)NC(=O)[C@H]1CNC[C@H]1/C=N\O (computed, gas phase, atoms numbered as in the SMILES, hydrogens last, ±0.1 kcal/mol)

| conformer | shape | energy above the lowest (kcal/mol) |
| --- | --- | --- |
| 1 | H19-N1-C2-C3 -40°; C4-C6-N8-C9 -56°; C6-N8-C9-O10 13°; N8-C9-C11-C12 -32°; C14-C15-C16-N17 37°; hydrogen bond N8-H···N13 2.03 Å; hydrogen bond O18-H···N1 1.88 Å | 0.00 |
| 2 | H19-N1-C2-C3 -176°; C4-C6-N8-C9 -132°; C6-N8-C9-O10 -6°; N8-C9-C11-C12 156°; C14-C15-C16-N17 -165° | 0.09 |
| 3 | H19-N1-C2-C3 -173°; C4-C6-N8-C9 -150°; C6-N8-C9-O10 11°; N8-C9-C11-C12 -31°; C14-C15-C16-N17 -139°; hydrogen bond N8-H···N13 1.97 Å | 0.22 |
| 4 | H19-N1-C2-C3 -63°; C4-C6-N8-C9 -55°; C6-N8-C9-O10 -16°; N8-C9-C11-C12 129°; C14-C15-C16-N17 -172° | 1.32 |
| 5 | H19-N1-C2-C3 -41°; C4-C6-N8-C9 -52°; C6-N8-C9-O10 2°; N8-C9-C11-C12 -35°; C14-C15-C16-N17 -65°; hydrogen bond N8-H···N13 1.96 Å | 2.91 |